Computed electron affinities of radicals (gas phase, 298.15 K, from a machine-learned potential, ±2 kJ/mol)

| radical | anion | electron affinity (kJ/mol) |
| --- | --- | --- |
| [NH]c1ccc(-c2ncccn2)cc1 | [NH-]c1ccc(-c2ncccn2)cc1 | 205.5 |
| C=CC1CCCC([S])O1 | C=CC1CCCC([S-])O1 | 227.5 |
| CC(C)CSCC[NH] | CC(C)CSCC[NH-] | 97.8 |
| CC(C)(C)C1([N]N)CCCCC2CCCC21 | CC(C)(C)C1([N-]N)CCCCC2CCCC21 | 43.5 |
| CC(C)(C)C1(N[NH])CCCCC2CCCC21 | CC(C)(C)C1(N[NH-])CCCCC2CCCC21 | 31.3 |
| COC(=O)[CH]NS(=O)(=O)CC(C)=O | COC(=O)[CH-]NS(=O)(=O)CC(C)=O | 233.7 |
| COC(=O)C[N]S(=O)(=O)CC(C)=O | COC(=O)C[N-]S(=O)(=O)CC(C)=O | 345.9 |
| COC(=O)CNS(=O)(=O)[CH]C(C)=O | COC(=O)CNS(=O)(=O)[CH-]C(C)=O | 302.0 |
| [CH2]C(=O)CS(=O)(=O)NCC(=O)OC | [CH2-]C(=O)CS(=O)(=O)NCC(=O)OC | 267.8 |
| [CH2]C(=O)N(C)COC | [CH2-]C(=O)N(C)COC | 174.8 |
| [NH]CCC(=NO)C1CC1 | [NH-]CCC(=NO)C1CC1 | 102.8 |
| NCCC(=N[O])C1CC1 | NCCC(=N[O-])C1CC1 | 166.5 |
| CC(C)(C)c1cccc(CCC[NH])c1 | CC(C)(C)c1cccc(CCC[NH-])c1 | 104.4 |
| [O]C(=O)Cc1cc(B(O)O)[nH]n1 | O=C([O-])Cc1cc(B(O)O)[nH]n1 | 345.2 |
| O=C(O)[CH]c1cc(B(O)O)[nH]n1 | O=C(O)[CH-]c1cc(B(O)O)[nH]n1 | 192.3 |
| [O]B(O)c1cc(CC(=O)O)n[nH]1 | O=C(O)Cc1cc(B([O-])O)[nH]n1 | 359.7 |
| O=C(O)CC1=N[N]C(B(O)O)=C1 | O=C(O)Cc1cc(B(O)O)[n-]n1 | 390.4 |